Conformers (computed, gas phase, atoms numbered as in the SMILES, hydrogens last, ±0.4 kJ/mol):

CC(=O)[C@@H](O)CC(=O)CC1CC1:

conformer	shape	energy above the lowest (kJ/mol)
1	C1-C2-C4-O5 19°; C2-C4-O5-H17 70°; C2-C4-C6-C7 -62°; C4-C6-C7-O8 -19°; C6-C7-C9-C10 -81°; hydrogen bond O5-H···O8 2.02 Å	0.00
2	C1-C2-C4-O5 -177°; C2-C4-O5-H17 -7°; C2-C4-C6-C7 -61°; C4-C6-C7-O8 72°; C6-C7-C9-C10 174°; hydrogen bond O5-H···O3 1.96 Å	0.58
3	C1-C2-C4-O5 21°; C2-C4-O5-H17 68°; C2-C4-C6-C7 -62°; C4-C6-C7-O8 -14°; C6-C7-C9-C10 50°; hydrogen bond O5-H···O8 2.05 Å	1.29
4	C1-C2-C4-O5 18°; C2-C4-O5-H17 -174°; C2-C4-C6-C7 175°; C4-C6-C7-O8 10°; C6-C7-C9-C10 179°; hydrogen bond O5-H···O8 2.07 Å	3.18
5	C1-C2-C4-O5 16°; C2-C4-O5-H17 -176°; C2-C4-C6-C7 174°; C4-C6-C7-O8 13°; C6-C7-C9-C10 -52°; hydrogen bond O5-H···O8 2.06 Å	3.23

S/C=C/C=N/Cl:

conformer	shape	energy above the lowest (kJ/mol)
1	H7-S1-C2-C3 0°; C2-C3-C4-N5 180°	0.00
2	H7-S1-C2-C3 180°; C2-C3-C4-N5 -180°	1.67
3	H7-S1-C2-C3 0°; C2-C3-C4-N5 1°	11.12
4	H7-S1-C2-C3 180°; C2-C3-C4-N5 0°	11.72

S/C=C/C=N\Cl:

conformer	shape	energy above the lowest (kJ/mol)
1	H7-S1-C2-C3 0°; C2-C3-C4-N5 180°	0.00
2	H7-S1-C2-C3 180°; C2-C3-C4-N5 180°	1.88
3	H7-S1-C2-C3 0°; C2-C3-C4-N5 0°	17.86
4	H7-S1-C2-C3 180°; C2-C3-C4-N5 -1°	18.33

S/C=C\C=N/Cl:

conformer	shape	energy above the lowest (kJ/mol)
1	H7-S1-C2-C3 -179°; C2-C3-C4-N5 -179°	0.00
2	H7-S1-C2-C3 -4°; C2-C3-C4-N5 178°	3.38
3	H7-S1-C2-C3 1°; C2-C3-C4-N5 -61°	16.37

CSc1nccc(Br)n1:

conformer	shape	energy above the lowest (kJ/mol)
1	C1-S2-C3-N4 180°	0.00
2	C1-S2-C3-N4 0°	0.70

C1CC[C@@H](CN[C@@]23CCCC[C@@H]2CCC3)OC1:

conformer	shape	energy above the lowest (kJ/mol)
1	C3-C4-C5-N6 175°; C4-C5-N6-C7 69°; C5-N6-C7-C8 56°; C5 on C4 equatorial; N6 on C7 axial; C15 on C7 equatorial; C13 on C12 axial	0.00
2	C3-C4-C5-N6 62°; C4-C5-N6-C7 163°; C5-N6-C7-C8 180°	13.38
3	C3-C4-C5-N6 -176°; C4-C5-N6-C7 -163°; C5-N6-C7-C8 -61°	16.87
4	C3-C4-C5-N6 -178°; C4-C5-N6-C7 159°; C5-N6-C7-C8 59°	18.58
5	C3-C4-C5-N6 170°; C4-C5-N6-C7 75°; C5-N6-C7-C8 169°	19.72